**Reaction energies (computed, gas phase, 298.15 K, ±3 kJ/mol)**

reaction: type, reaction enthalpy (kJ/mol), ΔG (kJ/mol)
- CC(C)(C)COc1cccc(Br)c1 + chlorine (ClCl) -> CC(C)(C)COc1cc(Cl)cc(Br)c1 + hydrogen chloride (Cl): chlorination of the aromatic ring, -120.3, -117.8
- CC(C)(C)COc1cccc(C#N)c1 + methane (C) -> ethane (CC) + CC(C)COc1cccc(C#N)c1: exchange of groups with methane, 22.5, 16.4
- CC(C)(C)COc1cccc(C(N)=O)c1 + chlorine (ClCl) -> CC(C)(C)C(Cl)Oc1cccc(C(N)=O)c1 + hydrogen chloride (Cl): chlorination of a saturated carbon, -132.4, -127.9